**Enthalpies of homolysis (computed, gas phase, 298.15 K, some bonds left out, ±2 kJ/mol)**

CSC=CCN:

| bond | radicals formed | enthalpy of homolysis (kJ/mol) |
| --- | --- | --- |
| C-H | CSC=[C]CN + hydrogen atom ([H]) | 457.2 |
| C-H | CS[C]=CCN + hydrogen atom ([H]) | 432.0 |
| N-H | CSC=CC[NH] + hydrogen atom ([H]) | 418.2 |
| C-C | [CH]=CSC + [CH2]N | 393.2 |
| C-H | [CH2]SC=CCN + hydrogen atom ([H]) | 392.7 |
| C-S | C[S] + [CH]=CCN | 356.5 |
| C-H | CSC=C[CH]N + hydrogen atom ([H]) | 317.4 |
| C-N | [CH2]C=CSC + amino radical ([NH2]) | 283.5 |
| C-S | methyl radical ([CH3]) + NCC=C[S] | 278.9 |

C=Cc1cc(CC)cc(CC)n1:

| bond | radicals formed | enthalpy of homolysis (kJ/mol) |
| --- | --- | --- |
| C-H | C=Cc1[c]c(CC)cc(CC)n1 + hydrogen atom ([H]) | 473.5 |
| C-H | C=Cc1cc(CC)[c]c(CC)n1 + hydrogen atom ([H]) | 473.1 |
| C-C | vinyl radical ([CH]=C) + CCc1c[c]nc(CC)c1 | 469.2 |
| C-H | [CH]=Cc1cc(CC)cc(CC)n1 + hydrogen atom ([H]) | 466.0 |
| C-H | C=[C]c1cc(CC)cc(CC)n1 + hydrogen atom ([H]) | 444.7 |
| C-C | C=Cc1c[c]cc(CC)n1 + ethyl radical ([CH2]C) | 427.7 |
| C-H | [CH2]Cc1cc(C=C)nc(CC)c1 + hydrogen atom ([H]) | 426.0 |
| C-H | [CH2]Cc1cc(CC)cc(C=C)n1 + hydrogen atom ([H]) | 425.9 |
| C-C | C=Cc1cc(CC)c[c]n1 + ethyl radical ([CH2]C) | 411.9 |
| C-H | C=Cc1cc([CH]C)cc(CC)n1 + hydrogen atom ([H]) | 368.0 |
| C-C | [CH2]c1cc(CC)cc(C=C)n1 + methyl radical ([CH3]) | 331.5 |
| C-C | [CH2]c1cc(C=C)nc(CC)c1 + methyl radical ([CH3]) | 328.8 |

O=C(O)C1COC(Cc2ccccc2)C1:

| bond | radicals formed | enthalpy of homolysis (kJ/mol) |
| --- | --- | --- |
| C-H | O=C(O)C1COC(Cc2cc[c]cc2)C1 + hydrogen atom ([H]) | 472.1 |
| C-H | O=C(O)C1COC(Cc2c[c]ccc2)C1 + hydrogen atom ([H]) | 470.6 |
| C-H | O=C(O)C1COC(Cc2[c]cccc2)C1 + hydrogen atom ([H]) | 469.6 |
| C-O | O=[C]C1COC(Cc2ccccc2)C1 + hydroxyl radical ([OH]) | 458.0 |
| O-H | [O]C(=O)C1COC(Cc2ccccc2)C1 + hydrogen atom ([H]) | 457.8 |
| C-C | [CH2]C1CC(C(=O)O)CO1 + phenyl radical ([c]1ccccc1) | 437.0 |
| C-H | O=C(O)C1[CH]C(Cc2ccccc2)OC1 + hydrogen atom ([H]) | 415.9 |
| C-H | O=C(O)C1[CH]OC(Cc2ccccc2)C1 + hydrogen atom ([H]) | 392.6 |
| C-H | O=C(O)C1CO[C](Cc2ccccc2)C1 + hydrogen atom ([H]) | 392.1 |
| C-H | O=C(O)C1COC([CH]c2ccccc2)C1 + hydrogen atom ([H]) | 383.5 |
| C-H | O=C(O)[C]1COC(Cc2ccccc2)C1 + hydrogen atom ([H]) | 379.5 |
| C-C | O=[C]O + [CH]1COC(Cc2ccccc2)C1 | 379.1 |
| C-C | O=C(O)C1C[CH]OC1 + benzyl radical ([CH2]c1ccccc1) | 315.2 |